Calculated positions (Å) and forces (eV/Å, ±0.009), distorted molecules. Atoms in the order of the SMILES, hydrogens last

C[C@H](CB(O)O)OC(=O)CC(=O)O:

Energy above the relaxed shape: 9.340 eV

| atom | x (Å) | y (Å) | z (Å) | Fx (eV/Å) | Fy (eV/Å) | Fz (eV/Å) |
| --- | --- | --- | --- | --- | --- | --- |
| C1 | -0.214 | 1.259 | -2.440 | 18.847 | -1.980 | 11.099 |
| C2 | -0.422 | 0.186 | -1.428 | -2.020 | 7.304 | 4.068 |
| C3 | -1.639 | 0.824 | -0.479 | 6.762 | -2.920 | 1.771 |
| B4 | -2.189 | -0.191 | 0.550 | 0.539 | 3.244 | -1.081 |
| O5 | -2.085 | -1.421 | 0.769 | 5.223 | -8.055 | -2.763 |
| O6 | -2.982 | 0.367 | 1.385 | -4.472 | 3.092 | 4.429 |
| O7 | 0.854 | 0.078 | -0.511 | -10.343 | 28.331 | -12.345 |
| C8 | 1.147 | -0.857 | -0.174 | 6.222 | -29.474 | 10.911 |
| O9 | 0.544 | -1.970 | -0.329 | 0.078 | 0.555 | -0.379 |
| C10 | 2.318 | -0.953 | 0.712 | 4.592 | -0.252 | -4.734 |
| C11 | 2.377 | -0.129 | 1.817 | -6.192 | 0.269 | 4.354 |
| O12 | 3.136 | 0.582 | 2.312 | 3.450 | 2.101 | 0.725 |
| O13 | 1.069 | -0.262 | 2.487 | 1.280 | -1.267 | -2.624 |
| H14 | 0.689 | 0.738 | -3.059 | -1.477 | 1.393 | 0.735 |
| H15 | 0.361 | 2.277 | -2.129 | -2.034 | -2.434 | -0.209 |
| H16 | -0.781 | 1.334 | -3.049 | -13.353 | 1.949 | -12.744 |
| H17 | -0.795 | -0.662 | -1.773 | -0.364 | -4.105 | -1.457 |
| H18 | -1.282 | 1.771 | -0.087 | 0.361 | -0.176 | 0.600 |
| H19 | -2.347 | 1.131 | -1.063 | -4.245 | 1.266 | -3.969 |
| H20 | -1.227 | -1.853 | 0.203 | -2.831 | 1.253 | 2.104 |
| H21 | -3.408 | -0.194 | 2.080 | 0.877 | 0.613 | -1.259 |
| H22 | 3.196 | -0.482 | 0.061 | -1.246 | -1.537 | 1.011 |
| H23 | 2.507 | -1.978 | 0.953 | 0.197 | -0.418 | 0.112 |
| H24 | 1.101 | 0.289 | 3.231 | 0.150 | 1.250 | 1.643 |

N/C=C/C=C\CCl:

Energy above the relaxed shape: 10.133 eV

| atom | x (Å) | y (Å) | z (Å) | Fx (eV/Å) | Fy (eV/Å) | Fz (eV/Å) |
| --- | --- | --- | --- | --- | --- | --- |
| N1 | 0.482 | 0.813 | -2.918 | -5.560 | 3.623 | -3.754 |
| C2 | 0.804 | 0.321 | -1.736 | 7.146 | 0.003 | -0.682 |
| C3 | 0.127 | 0.038 | -0.682 | -2.406 | 1.380 | 3.054 |
| C4 | 0.869 | -0.346 | 0.578 | 11.488 | 8.035 | -24.760 |
| C5 | 0.281 | -0.697 | 1.409 | -16.398 | -11.831 | 33.171 |
| C6 | -1.265 | -0.621 | 2.305 | 3.728 | 10.005 | -11.576 |
| Cl7 | -1.464 | 1.141 | 2.874 | 0.184 | -2.046 | 0.438 |
| H8 | -0.676 | 1.230 | -2.872 | 4.571 | -1.531 | -0.484 |
| H9 | 1.056 | 1.467 | -3.549 | -0.947 | -1.671 | 2.087 |
| H10 | 2.039 | 0.132 | -1.669 | -3.272 | 0.332 | -0.150 |
| H11 | -0.952 | 0.405 | -0.562 | 1.569 | -0.807 | -0.320 |
| H12 | 1.806 | -0.744 | 0.389 | 2.166 | 0.087 | -0.227 |
| H13 | 0.754 | -1.243 | 2.570 | 0.056 | 1.279 | -3.721 |
| H14 | -1.750 | -1.379 | 2.583 | -3.235 | -5.798 | 3.367 |
| H15 | -1.900 | -0.374 | 1.040 | 0.912 | -1.060 | 3.557 |

C#CCC=C=CCC(=C)C:

Energy above the relaxed shape: 3.710 eV

| atom | x (Å) | y (Å) | z (Å) | Fx (eV/Å) | Fy (eV/Å) | Fz (eV/Å) |
| --- | --- | --- | --- | --- | --- | --- |
| C1 | -3.133 | 3.173 | 0.875 | -2.462 | 2.982 | 3.463 |
| C2 | -2.953 | 2.304 | 0.087 | 1.504 | -1.759 | -1.713 |
| C3 | -2.470 | 1.304 | -0.905 | 2.353 | 5.722 | -1.175 |
| C4 | -2.366 | 0.032 | -0.360 | 2.654 | -6.419 | 1.470 |
| C5 | -1.192 | -0.719 | -0.420 | -11.453 | 7.230 | 0.033 |
| C6 | -0.186 | -1.359 | -0.356 | 7.786 | -7.274 | -0.122 |
| C7 | 0.707 | -1.520 | 0.859 | 3.363 | 4.336 | -0.524 |
| C8 | 2.250 | -1.076 | 0.363 | -4.582 | 4.240 | -1.050 |
| C9 | 3.264 | -1.879 | 0.239 | 1.599 | 3.642 | -1.268 |
| C10 | 2.216 | 0.523 | -0.196 | 1.433 | -1.978 | -2.309 |
| H11 | -3.679 | 3.832 | 1.637 | 1.537 | -1.277 | -1.699 |
| H12 | -1.348 | 1.742 | -1.344 | -3.316 | -1.334 | 1.052 |
| H13 | -3.231 | 1.394 | -1.646 | -0.175 | -0.283 | -1.261 |
| H14 | -3.297 | -0.448 | 0.081 | 1.365 | 0.544 | -0.590 |
| H15 | 0.029 | -2.132 | -1.203 | -0.087 | 1.447 | 1.360 |
| H16 | 0.887 | -2.509 | 1.119 | -0.482 | -1.822 | 0.897 |
| H17 | 0.497 | -0.757 | 1.734 | -0.076 | -1.903 | -1.685 |
| H18 | 3.203 | -2.757 | 0.677 | 0.053 | -4.392 | 1.603 |
| H19 | 4.214 | -1.465 | -0.100 | -0.170 | -0.433 | -0.045 |
| H20 | 3.316 | 0.828 | -0.549 | -2.361 | -0.755 | 0.705 |
| H21 | 1.953 | 1.195 | 0.611 | -0.344 | 0.012 | 0.027 |
| H22 | 1.477 | 0.671 | -1.179 | 1.862 | -0.527 | 2.831 |